Bond strengths of C#CCC=CC(=O)COC(F)(F)F, computed (isolated molecules, 298.15 K, machine-learned potential, ±0.02 eV):

| bond | radicals formed | bond dissociation enthalpy (eV) |
| --- | --- | --- |
| C-C | [C]#C + [CH2]C=CC(=O)COC(F)(F)F | 4.617 |
| C-C | C#C[CH2] + [CH]=CC(=O)COC(F)(F)F | 3.947 |
| C-C | [CH]=CCC#C + O=[C]COC(F)(F)F | 4.297 |
| C-C | C#CCC=C[C]=O + [CH2]OC(F)(F)F | 3.516 |
| C-O | C#CCC=CC([CH2])=O + [O]C(F)(F)F | 3.865 |
| C-O | C#CCC=CC(=O)C[O] + F[C](F)F | 4.457 |
| C-F | C#CCC=CC(=O)CO[C](F)F + [F] (fluorine atom) | 5.557 |
| C-H | [C]#CCC=CC(=O)COC(F)(F)F + [H] (hydrogen atom) | 5.798 |
| C-H | C#C[CH]C=CC(=O)COC(F)(F)F + [H] (hydrogen atom) | 3.316 |
| C-H | C#CC[C]=CC(=O)COC(F)(F)F + [H] (hydrogen atom) | 4.804 |
| C-H | C#CCC=[C]C(=O)COC(F)(F)F + [H] (hydrogen atom) | 4.790 |
| C-H | C#CCC=CC(=O)[CH]OC(F)(F)F + [H] (hydrogen atom) | 3.915 |